Geometry and vibrations, calculated (isolated molecules, Å, at the energy minimum)

C=C(C)COC(=O)Cc1ccc(C(F)(F)F)cc1, C13H13F3O2:

31
C13H13F3O2
C -3.7796 -0.0637 -1.2827
C -2.4805 0.0292 -1.5705
C -1.6144 1.1573 -1.0972
C -1.8283 -1.0092 -2.4323
O -0.7010 -1.5957 -1.7445
C 0.5151 -1.1281 -2.0704
O 0.7372 -0.3326 -2.9456
C 1.5610 -1.6864 -1.1333
C 1.5618 -0.8497 0.1224
C 0.7827 -1.2146 1.2179
C 0.7321 -0.4097 2.3492
C 1.4634 0.7714 2.3848
C 1.3793 1.6722 3.5801
F 2.5372 2.3002 3.8136
F 0.4497 2.6260 3.4157
F 1.0558 1.0039 4.6917
C 2.2419 1.1497 1.2959
C 2.2885 0.3394 0.1701
H -4.2808 0.6994 -0.7039
H -4.3734 -0.8983 -1.6293
H -0.8348 0.7922 -0.4256
H -1.1125 1.6388 -1.9370
H -2.2032 1.8982 -0.5612
H -1.4709 -0.5779 -3.3659
H -2.5079 -1.8316 -2.6362
H 2.5228 -1.6311 -1.6361
H 1.3246 -2.7216 -0.8988
H 0.2070 -2.1293 1.1824
H 0.1328 -0.7012 3.1989
H 2.8095 2.0682 1.3304
H 2.8850 0.6348 -0.6824

Frequencies (harmonic, cm-1): 7, 19, 23, 33, 61, 69, 80, 128, 166, 201, 229, 258, 282, 298, 328, 374, 399, 408, 410, 419, 460, 509, 546, 584, 595, 605, 645, 660, 722, 729, 756, 797, 837, 839, 855, 860, 894, 926, 960, 978, 990, 992, 1002, 1037, 1039, 1059, 1091, 1097, 1125, 1153, 1177, 1207, 1207, 1225, 1276, 1299, 1322, 1333, 1340, 1352, 1359, 1396, 1419, 1450, 1456, 1483, 1484, 1497, 1504, 1559, 1631, 1667, 1708, 1794, 3034, 3079, 3086, 3097, 3133, 3144, 3146, 3150, 3188, 3190, 3210, 3214, 3235
Zero-point energy: 625.6 kJ/mol
Entropy at 298.15 K (vibrations below 60 cm^-1 counted as 60): 561.3 J/(mol K)
Rotational constants (GHz): 0.706, 0.221, 0.193

CP(C)C1=CC(=O)C=CC1=O, C8H9O2P:

20
C8H9O2P
C 0.7858 2.2635 -1.0845
P 1.2882 1.2589 0.3691
C 2.5971 0.2185 -0.3908
C -0.1050 0.0618 0.4667
C -0.7291 -0.0780 1.6531
C -1.8647 -1.0015 1.8683
O -2.4035 -1.0921 2.9582
C -2.3195 -1.8035 0.7167
C -1.7182 -1.6832 -0.4732
C -0.5827 -0.7562 -0.6880
O -0.0692 -0.6826 -1.7917
H 0.6355 1.6593 -1.9757
H 1.5712 2.9970 -1.2674
H -0.1279 2.8073 -0.8480
H 3.4717 0.8498 -0.5471
H 2.2860 -0.2148 -1.3380
H 2.8785 -0.5726 0.3031
H -0.4219 0.4943 2.5199
H -3.1483 -2.4750 0.8908
H -2.0240 -2.2510 -1.3415

Frequencies (harmonic, cm-1): 48, 70, 127, 170, 184, 193, 220, 222, 275, 299, 335, 410, 426, 466, 554, 587, 635, 688, 727, 782, 798, 825, 838, 842, 894, 924, 951, 975, 1015, 1026, 1112, 1225, 1305, 1312, 1327, 1346, 1405, 1463, 1475, 1478, 1489, 1617, 1653, 1701, 1713, 3039, 3041, 3123, 3124, 3147, 3148, 3179, 3191, 3210
Zero-point energy: 396.7 kJ/mol
Entropy at 298.15 K (vibrations below 60 cm^-1 counted as 60): 439.4 J/(mol K)
Rotational constants (GHz): 1.729, 0.668, 0.552

C[C@H](Cc1cccs1)OC(=O)CN(C)C, C11H17NO2S:

32
C11H17NO2S
C -1.7561 -0.1099 0.7448
C -0.7247 -0.3031 -0.3438
C -1.0389 -1.4669 -1.2749
C -2.3096 -1.2705 -2.0382
C -3.4856 -1.9551 -1.9083
C -4.5076 -1.4851 -2.7800
C -4.0880 -0.4456 -3.5573
S -2.4554 -0.0396 -3.2344
O 0.5548 -0.6311 0.2442
C 1.2865 0.4028 0.6978
O 0.9376 1.5540 0.6398
C 2.6007 -0.1057 1.2739
N 3.4749 0.8713 1.8639
C 2.9172 1.5106 3.0429
C 4.0051 1.8345 0.9138
H -1.8414 -1.0172 1.3434
H -2.7271 0.1051 0.3012
H -1.4758 0.7204 1.3884
H -0.6049 0.6180 -0.9145
H -1.1269 -2.3791 -0.6826
H -0.1964 -1.6011 -1.9547
H -3.6105 -2.7704 -1.2109
H -5.5024 -1.8998 -2.8285
H -4.6448 0.0987 -4.3007
H 3.1229 -0.6211 0.4650
H 2.3508 -0.8679 2.0145
H 3.6965 2.0994 3.5253
H 2.0711 2.1693 2.8186
H 2.5894 0.7452 3.7464
H 3.2494 2.5313 0.5368
H 4.4436 1.3026 0.0695
H 4.7956 2.4060 1.3986

Frequencies (harmonic, cm-1): 21, 26, 41, 47, 79, 99, 131, 142, 188, 226, 230, 241, 260, 262, 327, 344, 378, 411, 419, 451, 495, 526, 575, 589, 632, 691, 709, 740, 766, 832, 851, 869, 875, 910, 915, 921, 965, 990, 1053, 1078, 1082, 1093, 1102, 1108, 1124, 1172, 1187, 1194, 1200, 1223, 1241, 1288, 1320, 1339, 1365, 1374, 1385, 1399, 1406, 1419, 1442, 1450, 1476, 1485, 1487, 1488, 1496, 1499, 1509, 1521, 1535, 1583, 1792, 2997, 3004, 3042, 3044, 3047, 3075, 3076, 3079, 3089, 3100, 3111, 3113, 3125, 3143, 3206, 3224, 3256
Zero-point energy: 704.7 kJ/mol
Entropy at 298.15 K (vibrations below 60 cm^-1 counted as 60): 541.3 J/(mol K)
Rotational constants (GHz): 1.705, 0.191, 0.185

C=C([SiH3])C1CC1, C5H10Si:

16
C5H10Si
C -0.5092 1.7761 -0.1916
C 0.1311 0.6231 -0.4235
Si 0.5804 0.1285 -2.1631
C 0.4924 -0.3257 0.6682
C -0.2672 -0.3784 1.9605
C -0.4154 -1.4942 0.9624
H -0.7773 2.4460 -0.9980
H -0.7803 2.0841 0.8114
H -0.1487 -1.0947 -2.5568
H 2.0267 -0.1635 -2.2497
H 0.2418 1.2232 -3.0935
H 1.5498 -0.5509 0.7339
H 0.2885 -0.5752 2.8641
H -1.1061 0.2898 2.0793
H -1.3427 -1.5399 0.4108
H 0.0362 -2.4484 1.1855

Frequencies (harmonic, cm-1): 56, 126, 159, 222, 302, 402, 425, 621, 674, 695, 748, 791, 832, 852, 939, 944, 954, 958, 972, 975, 1051, 1080, 1120, 1136, 1189, 1204, 1235, 1400, 1452, 1472, 1513, 1651, 2242, 2245, 2255, 3126, 3144, 3146, 3154, 3214, 3233, 3246
Zero-point energy: 341.9 kJ/mol
Entropy at 298.15 K (vibrations below 60 cm^-1 counted as 60): 357.2 J/(mol K)
Rotational constants (GHz): 5.071, 1.894, 1.510

CC(C)[C@H](CC(C)(C)c1nnsn1)[C@H]1O[C@H](C)CC[C@@H]1C, C16H29N3OS:

50
C16H29N3OS
C -2.4710 1.5885 0.9575
C -1.1480 1.9487 0.2848
C -1.3611 2.8180 -0.9538
C -0.2159 0.7292 0.0492
C 1.2576 1.1452 0.2098
C 1.8780 1.0308 1.6228
C 3.3169 1.5423 1.5411
C 1.1217 1.8343 2.6818
C 1.8951 -0.4209 2.0294
N 0.8614 -0.9687 2.7530
N 1.0481 -2.2285 2.9891
S 2.4843 -2.6876 2.3122
N 2.8774 -1.2455 1.7059
C -0.3903 0.0661 -1.3344
O 0.5663 -0.9768 -1.5470
C 0.3660 -2.1602 -0.7785
C 1.4958 -3.0932 -1.1474
C -1.0025 -2.7622 -1.0506
C -2.0895 -1.7147 -0.8448
C -1.7927 -0.4578 -1.6638
C -1.9153 -0.7078 -3.1648
H -3.0279 2.4942 1.2013
H -2.2934 1.0430 1.8856
H -3.1110 0.9707 0.3301
H -0.6207 2.5808 1.0002
H -1.9619 2.3204 -1.7147
H -1.8804 3.7351 -0.6750
H -0.4124 3.1021 -1.4114
H -0.4564 -0.0075 0.8207
H 1.3708 2.1869 -0.1082
H 1.8766 0.5423 -0.4556
H 3.3065 2.5979 1.2701
H 3.8239 1.4384 2.5006
H 3.8866 0.9954 0.7927
H 1.6156 1.7362 3.6492
H 0.0955 1.4955 2.7990
H 1.1204 2.8894 2.4074
H -0.1147 0.8081 -2.0882
H 0.4268 -1.9144 0.2897
H 1.4494 -3.3238 -2.2115
H 1.4185 -4.0234 -0.5845
H 2.4586 -2.6312 -0.9346
H -1.1578 -3.6155 -0.3877
H -1.0220 -3.1376 -2.0763
H -2.1445 -1.4583 0.2168
H -3.0662 -2.1140 -1.1245
H -2.5214 0.3054 -1.3986
H -1.8394 0.2314 -3.7145
H -1.1245 -1.3639 -3.5236
H -2.8766 -1.1626 -3.4062

Frequencies (harmonic, cm-1): 30, 47, 59, 74, 91, 101, 115, 139, 160, 173, 202, 207, 214, 229, 231, 241, 252, 260, 265, 268, 292, 306, 320, 325, 349, 353, 390, 417, 429, 452, 474, 484, 490, 510, 559, 561, 580, 600, 643, 713, 776, 789, 802, 814, 828, 864, 875, 881, 922, 925, 934, 945, 958, 963, 968, 979, 998, 999, 1015, 1022, 1030, 1036, 1052, 1082, 1088, 1120, 1136, 1150, 1157, 1173, 1181, 1189, 1201, 1215, 1226, 1237, 1239, 1246, 1266, 1292, 1332, 1338, 1341, 1351, 1356, 1374, 1376, 1380, 1389, 1396, 1400, 1404, 1405, 1410, 1414, 1417, 1423, 1425, 1428, 1470, 1482, 1485, 1490, 1495, 1496, 1498, 1499, 1505, 1505, 1507, 1507, 1513, 1517, 1519, 1526, 2997, 3016, 3026, 3031, 3032, 3033, 3035, 3036, 3037, 3038, 3039, 3051, 3063, 3071, 3085, 3088, 3096, 3099, 3101, 3103, 3107, 3112, 3114, 3118, 3123, 3125, 3129, 3132, 3141
Zero-point energy: 1158.7 kJ/mol
Entropy at 298.15 K (vibrations below 60 cm^-1 counted as 60): 636.4 J/(mol K)
Rotational constants (GHz): 0.375, 0.263, 0.193

CC(C)[C@H](CC(C)(C)c1nnsn1)[C@H]1O[C@@H](C)CC[C@H]1C, C16H29N3OS:

50
C16H29N3OS
C 2.7582 1.7086 0.4991
C 2.3679 0.2366 0.6080
C 2.6488 -0.2998 2.0092
C 0.9462 -0.0553 0.0698
C 0.9780 -0.1149 -1.4733
C 0.8226 -1.5249 -2.0837
C 0.9019 -1.4067 -3.6045
C 1.9225 -2.4647 -1.5884
C -0.5283 -2.0662 -1.6940
N -0.7003 -2.7653 -0.5233
N -1.9363 -3.1012 -0.3371
S -2.8313 -2.5499 -1.6113
N -1.6139 -1.8699 -2.4209
C -0.1383 0.9314 0.5092
O -1.3454 0.5140 -0.1320
C -2.3634 1.5072 -0.0628
C -3.5257 1.0204 -0.8946
C -2.7419 1.7718 1.3852
C -1.5018 2.1143 2.2025
C -0.3972 1.0682 2.0123
C -0.7644 -0.2617 2.6636
H 3.8177 1.8361 0.7210
H 2.1988 2.3228 1.2058
H 2.5762 2.1018 -0.5018
H 3.0348 -0.3184 -0.0582
H 2.1022 0.2371 2.7819
H 3.7116 -0.2032 2.2352
H 2.3865 -1.3557 2.0832
H 0.6459 -1.0354 0.4471
H 0.1879 0.5086 -1.8919
H 1.9295 0.2826 -1.8379
H 1.8818 -1.0208 -3.8856
H 0.1376 -0.7334 -3.9872
H 0.7666 -2.3789 -4.0787
H 2.8939 -2.0733 -1.8930
H 1.8029 -3.4574 -2.0227
H 1.9103 -2.5726 -0.5064
H 0.1183 1.9277 0.1164
H -1.9611 2.4343 -0.4983
H -4.3114 1.7747 -0.9214
H -3.2049 0.8082 -1.9131
H -3.9369 0.1080 -0.4631
H -3.4671 2.5868 1.4284
H -3.2301 0.8796 1.7835
H -1.7522 2.2031 3.2611
H -1.1233 3.0894 1.8807
H 0.5071 1.4595 2.4819
H -1.0576 -0.1043 3.7023
H 0.0696 -0.9601 2.6558
H -1.5926 -0.7387 2.1421

Frequencies (harmonic, cm-1): 35, 40, 59, 68, 80, 109, 114, 129, 148, 175, 205, 211, 221, 230, 239, 243, 247, 252, 265, 271, 280, 289, 292, 335, 341, 365, 392, 414, 425, 462, 474, 482, 500, 512, 536, 562, 580, 616, 645, 697, 776, 802, 809, 825, 838, 857, 881, 896, 906, 924, 929, 945, 955, 964, 965, 977, 998, 1000, 1016, 1026, 1032, 1048, 1068, 1074, 1101, 1124, 1137, 1147, 1158, 1169, 1187, 1193, 1209, 1219, 1229, 1235, 1246, 1249, 1272, 1295, 1328, 1336, 1339, 1348, 1355, 1367, 1374, 1380, 1386, 1391, 1403, 1404, 1407, 1409, 1418, 1423, 1424, 1427, 1438, 1474, 1481, 1482, 1491, 1492, 1493, 1496, 1496, 1504, 1505, 1505, 1506, 1512, 1514, 1523, 1526, 2948, 2954, 3017, 3018, 3027, 3030, 3035, 3035, 3035, 3038, 3040, 3044, 3059, 3060, 3070, 3085, 3088, 3100, 3103, 3106, 3107, 3113, 3117, 3121, 3127, 3127, 3130, 3134, 3135
Zero-point energy: 1157.9 kJ/mol
Entropy at 298.15 K (vibrations below 60 cm^-1 counted as 60): 638.9 J/(mol K)
Rotational constants (GHz): 0.343, 0.283, 0.199